Calculated reaction enthalpies from bond strengths (gas phase, 298.15 K, bond dissociation enthalpies in kJ/mol, from a machine-learned potential, ±2 kJ/mol)

C#Cc1ccc(OC)[nH]1 + ClCl → COc1ccc(Cl)[nH]1 + C#CCl
Broken: C-C in C#Cc1ccc(OC)[nH]1 622.3, Cl-Cl in ClCl 242.0
Formed: C-Cl in COc1ccc(Cl)[nH]1 425.8, C-Cl in C#CCl 458.6
ΔH = 864.3 - 884.4 = -20.1 kJ/mol

C=C(C)c1ccc(N)[nH]1 + OO → C=C(C)c1ccc(O)[nH]1 + NO
Broken: C-N in C=C(C)c1ccc(N)[nH]1 454.7, O-O in OO 209.5
Formed: C-O in C=C(C)c1ccc(O)[nH]1 485.2, N-O in NO 265.9
ΔH = 664.2 - 751.1 = -86.9 kJ/mol